Computed positions (Å), relaxed molecules. Atoms in the order of the SMILES, hydrogens last

Positions:
C1 2.146 1.790 1.705
S2 1.261 0.394 2.413
O3 0.664 0.890 3.676
C4 -0.117 0.277 1.225
C5 -0.909 1.576 1.131
O6 -0.449 2.232 -0.057
C7 0.276 1.394 -0.835
O8 0.764 1.757 -1.866
C9 0.370 0.014 -0.195
C10 -0.420 -1.070 -0.975
C11 -1.907 -0.728 -1.038
C12 0.136 -1.187 -2.394
C13 -0.226 -2.412 -0.271
H14 2.966 1.979 2.394
H15 2.543 1.544 0.722
H16 1.493 2.659 1.660
H17 -0.719 -0.526 1.643
H18 -0.737 2.231 1.984
H19 -1.977 1.392 1.034
H20 1.421 -0.288 -0.215
H21 -2.075 0.238 -1.518
H22 -2.433 -1.483 -1.623
H23 -2.362 -0.706 -0.047
H24 -0.368 -2.005 -2.912
H25 -0.008 -0.273 -2.963
H26 1.205 -1.405 -2.377
H27 0.832 -2.673 -0.214
H28 -0.736 -3.197 -0.830
H29 -0.631 -2.416 0.741

Bonds of each atom but hydrogen, with their lengths:
C1: S2 1.798, H14 1.088, H15 1.088, H16 1.088
S2: C1 1.798, O3 1.482, C4 1.823
O3: S2 1.482
C4: S2 1.823, C5 1.524, C9 1.524, H17 1.087
C5: C4 1.524, O6 1.433, H18 1.089, H19 1.088
O6: C5 1.433, C7 1.354
C7: O6 1.354, O8 1.197, C9 1.524
O8: C7 1.197
C9: C4 1.524, C7 1.524, C10 1.552, H20 1.094
C10: C9 1.552, C11 1.527, C12 1.529, C13 1.528
C11: C10 1.527, H21 1.092, H22 1.090, H23 1.091
C12: C10 1.529, H24 1.092, H25 1.086, H26 1.091
C13: C10 1.528, H27 1.091, H28 1.090, H29 1.090

Double bonds: S2=O3, C7=O8

SMILES: C[S@@](=O)[C@H]1COC(=O)[C@@H]1C(C)(C)C


Positions:
C1 -4.002 2.847 -1.931
O2 -3.885 1.440 -1.830
C3 -2.764 0.959 -1.236
C4 -1.735 1.751 -0.735
C5 -0.628 1.147 -0.145
C6 -0.521 -0.236 -0.041
C7 0.657 -0.866 0.589
C8 0.523 -2.007 1.387
C9 1.630 -2.597 1.981
C10 2.897 -2.059 1.795
C11 3.037 -0.923 1.006
C12 4.404 -0.363 0.748
F13 4.964 -0.904 -0.344
F14 4.375 0.959 0.550
F15 5.241 -0.595 1.765
C16 1.934 -0.333 0.403
C17 -1.568 -1.016 -0.551
C18 -2.673 -0.432 -1.141
H19 -4.007 3.314 -0.945
H20 -3.191 3.267 -2.527
H21 -4.949 3.033 -2.426
H22 -1.785 2.827 -0.784
H23 0.153 1.775 0.263
H24 -0.462 -2.417 1.562
H25 1.505 -3.474 2.600
H26 3.762 -2.508 2.259
H27 2.068 0.536 -0.225
H28 -1.501 -2.094 -0.507
H29 -3.475 -1.032 -1.546

Bonds of each atom but hydrogen, with their lengths:
C1: O2 1.415, H19 1.091, H20 1.091, H21 1.085
O2: C1 1.415, C3 1.357
C3: O2 1.357, C4 1.392, C18 1.397
C4: C3 1.392, C5 1.392, H22 1.078
C5: C4 1.392, C6 1.391, H23 1.082
C6: C5 1.391, C7 1.477, C17 1.402
C7: C6 1.477, C8 1.399, C16 1.396
C8: C7 1.399, C9 1.388, H24 1.081
C9: C8 1.388, C10 1.389, H25 1.081
C10: C9 1.389, C11 1.390, H26 1.079
C11: C10 1.390, C12 1.500, C16 1.389
C12: C11 1.500, F13 1.341, F14 1.337, F15 1.337
F13: C12 1.341
F14: C12 1.337
F15: C12 1.337
C16: C7 1.396, C11 1.389, H27 1.081
C17: C6 1.402, C18 1.382, H28 1.081
C18: C3 1.397, C17 1.382, H29 1.080

Aromatic bonds: C3:C4, C3:C18, C4:C5, C5:C6, C6:C17, C7:C8, C7:C16, C8:C9, C9:C10, C10:C11, C11:C16, C17:C18

SMILES: COc1ccc(-c2cccc(C(F)(F)F)c2)cc1